# Vibrations (computed, isolated molecules, harmonic)

## C[S@@](=O)CC(=O)/N=C/Br, C4H6BrNO2S

Harmonic vibrations (cm^-1): 50, 68, 94, 156, 163, 186, 223, 227, 298, 334, 404, 450, 562, 656, 697, 727, 800, 874, 884, 933, 962, 996, 1081, 1124, 1200, 1268, 1327, 1342, 1450, 1460, 1468, 1690, 1768, 3047, 3087, 3153, 3160, 3161, 3166
Zero-point energy: 63.9 kcal/mol
Entropy at 298.15 K (vibrations below 60 cm^-1 counted as 60): 433.9 J/(mol K)
Rotational constants (GHz): 2.268, 0.402, 0.368

## C[S@@](=O)CC(=O)/N=C\Br, C4H6BrNO2S

Harmonic vibrations (cm^-1): 49, 58, 88, 112, 150, 202, 239, 286, 328, 383, 426, 445, 578, 649, 688, 710, 784, 849, 876, 902, 956, 999, 1088, 1145, 1215, 1261, 1330, 1343, 1443, 1451, 1473, 1706, 1760, 3049, 3081, 3154, 3157, 3163, 3193
Zero-point energy: 64.0 kcal/mol
Entropy at 298.15 K (vibrations below 60 cm^-1 counted as 60): 431.7 J/(mol K)
Rotational constants (GHz): 1.496, 0.692, 0.603

## NC(=O)c1ncc(Br)cn1, C5H4BrN3O

Harmonic vibrations (cm^-1): 46, 70, 153, 258, 260, 276, 282, 410, 450, 453, 504, 614, 640, 658, 712, 807, 840, 952, 988, 1033, 1098, 1136, 1207, 1223, 1283, 1385, 1400, 1465, 1582, 1599, 1607, 1789, 3188, 3193, 3608, 3753
Zero-point energy: 58.5 kcal/mol
Entropy at 298.15 K (vibrations below 60 cm^-1 counted as 60): 400.9 J/(mol K)
Rotational constants (GHz): 3.980, 0.389, 0.354

## COCC[C@@H](O)CO, C5H12O3

Harmonic vibrations (cm^-1): 55, 89, 116, 149, 208, 237, 265, 328, 340, 440, 475, 504, 528, 568, 837, 875, 951, 975, 1041, 1075, 1099, 1138, 1154, 1166, 1189, 1211, 1230, 1258, 1288, 1312, 1350, 1371, 1405, 1425, 1434, 1466, 1476, 1486, 1501, 1508, 1513, 1530, 2983, 2986, 3005, 3006, 3024, 3042, 3066, 3092, 3101, 3147, 3765, 3807
Zero-point energy: 110.9 kcal/mol
Entropy at 298.15 K (vibrations below 60 cm^-1 counted as 60): 400.2 J/(mol K)
Rotational constants (GHz): 5.233, 0.922, 0.826

## CC(=O)[C@@]1(S(N)(=O)=O)CC[C@@H]2NCC[C@@H]21, C9H16N2O3S

Harmonic vibrations (cm^-1): 44, 84, 93, 124, 148, 163, 183, 197, 248, 267, 283, 290, 335, 338, 345, 398, 449, 466, 512, 542, 576, 578, 599, 603, 678, 693, 728, 810, 832, 861, 878, 899, 922, 934, 970, 973, 986, 1007, 1046, 1057, 1077, 1081, 1108, 1126, 1148, 1167, 1181, 1200, 1218, 1222, 1238, 1255, 1281, 1316, 1330, 1332, 1346, 1359, 1377, 1393, 1400, 1413, 1443, 1472, 1484, 1495, 1497, 1512, 1527, 1604, 1746, 2963, 3004, 3052, 3060, 3067, 3077, 3099, 3104, 3114, 3135, 3138, 3146, 3168, 3515, 3548, 3631
Zero-point energy: 163.4 kcal/mol
Entropy at 298.15 K (vibrations below 60 cm^-1 counted as 60): 492.3 J/(mol K)
Rotational constants (GHz): 0.829, 0.529, 0.427

## C=C[C@@H](SC)S/C=C/CN, C7H13NS2

Harmonic vibrations (cm^-1): 26, 41, 65, 87, 107, 125, 164, 176, 204, 248, 252, 281, 312, 376, 408, 478, 507, 570, 732, 748, 794, 800, 838, 853, 935, 939, 952, 978, 980, 1003, 1014, 1056, 1094, 1140, 1169, 1208, 1247, 1267, 1307, 1328, 1328, 1356, 1420, 1453, 1469, 1489, 1510, 1655, 1674, 1684, 2992, 3043, 3049, 3057, 3135, 3149, 3152, 3153, 3164, 3168, 3244, 3503, 3593
Zero-point energy: 119.0 kcal/mol
Entropy at 298.15 K (vibrations below 60 cm^-1 counted as 60): 483.8 J/(mol K)
Rotational constants (GHz): 1.220, 0.558, 0.512